# Enthalpies of isomers, computed (gas phase, 298.15 K)

## C8H14ClN (±0.2 kcal/mol)

isomer	relative enthalpy (kcal/mol)
CN(C)/C(=C/CCl)C1CC1	0.0
CN(C)/C(=C\CCl)C1CC1	3.3

## C7H14N2O4 (±0.6 kcal/mol)

isomer	relative enthalpy (kcal/mol)
COC(=O)COC(=O)[C@@H](N)N(C)C	12.5
CC(=O)O[C@@H](N)C(=O)OCN(C)C	2.9
COC(=O)[C@@H](N)C(=O)OCN(C)C	10.0
O=[N+]([O-])[C@@H]1CC[C@H](CCO)[C@H]1NO	100.8
CC(=O)NCOC(=O)[C@@H](O)N(C)C	1.2
CC(=O)N[C@@H](O)C(=O)OCN(C)C	0.0

## C8H16O3S (±0.5 kcal/mol)

isomer	relative enthalpy (kcal/mol)
C[S@@](=O)COC(=O)CC(C)(C)C	9.4
CC(C)[C@@H]1C[C@H](S(C)(=O)=O)CO1	8.6
CO[C@@H]1CCOC[C@](O)(SC)C1	24.2
CS(=O)(=O)[C@@H]1CCCC[C@H]1CO	0.0
CS(=O)(=O)[C@@H]1CC[C@H](CCO)C1	6.1
CC(C)(C)[C@@H](C=O)CS(C)(=O)=O	8.1

## C11H20BN5O4S (±0.3 kcal/mol)

isomer	relative enthalpy (kcal/mol)
C=C[C@@H]1CC[C@@H](S(=O)(=O)CB(O)O)C[C@H]1NCc1nn[nH]n1	0.0
C=C[C@@H]1CC[C@H](S(=O)(=O)CB(O)O)C[C@H]1NCc1nn[nH]n1	1.9
C=C[C@@H]1CC[C@H](S(=O)(=O)CB(O)O)C[C@@H]1NCc1nn[nH]n1	1.1
C=C[C@@H]1CC[C@@H](S(=O)(=O)CB(O)O)C[C@@H]1NCc1nn[nH]n1	0.5

## C10H16O3 (±0.2 kcal/mol)

isomer	relative enthalpy (kcal/mol)
CC(C)(C)CC(=O)/C=C/CC(=O)O	0.0
CC(C)(C)CC(=O)/C=C\CC(=O)O	0.0

## C5H8O2S (±0.18 kcal/mol)

isomer	relative enthalpy (kcal/mol)
CSC/C=C\C(=O)O	0.8
CSC/C=C/C(=O)O	0.0